**Tautomeric equilibria (computed, gas phase, 298.15 K, ±0.4 kcal/mol)**

tautomer A: tautomer B, ΔH (A to B) (kcal/mol), ΔG (A to B) (kcal/mol)
CC(=O)Nc1nnns1: C=C(O)Nc1nnns1, 24.7, 25.2
CC(=O)Nc1nnns1: CC(=O)N=c1[nH]nns1, 9.2, 9.5
CC(=O)Nc1nnns1: CC(=O)N=c1nn[nH]s1, 14.5, 15.2
CC(=O)Nc1nnns1: C=C(O)N=c1[nH]nns1, 30.4, 30.8
Nc1cnc(O)cn1: N=C1C=NC(=O)CN1, 20.4, 19.8
Nc1cnc(O)cn1: Nc1c[nH]c(=O)cn1, 5.3, 4.9
Nc1cnc(O)cn1: NC1=NCC(=O)N=C1, 17.8, 17.1
Nc1cnc(O)cn1: N=c1cnc(O)c[nH]1, 18.5, 18.3